## Computed geometry and vibrations of C[S@](=O)/C=C/[C@H](O)S, C4H8O2S2 (gas phase, Å, at the energy minimum)

Harmonic vibrations (cm^-1): 49, 84, 127, 146, 225, 232, 267, 284, 306, 352, 406, 421, 490, 582, 686, 695, 793, 811, 928, 952, 977, 979, 1006, 1119, 1134, 1183, 1254, 1300, 1320, 1330, 1404, 1454, 1472, 1679, 2700, 3022, 3045, 3152, 3161, 3182, 3200, 3837
Zero-point energy: 74.0 kcal/mol
Entropy at 298.15 K (vibrations below 60 cm^-1 counted as 60): 415.5 J/(mol K)
Rotational constants (GHz): 3.192, 0.635, 0.561

16
C[S@](=O)/C=C/[C@H](O)S
C -2.78 -0.19 -0.84
S -1.48 -1.40 -0.59
O -1.68 -1.98 0.76
C -0.16 -0.23 -0.49
C 0.55 -0.16 0.64
C 1.74 0.73 0.80
O 1.85 1.57 -0.32
S 3.24 -0.25 1.12
H -3.71 -0.74 -0.95
H -2.57 0.38 -1.74
H -2.81 0.46 0.03
H 0.07 0.35 -1.37
H 0.28 -0.79 1.47
H 1.63 1.31 1.73
H 2.73 1.96 -0.30
H 3.10 -1.04 0.05